Reaction enthalpies from bond strengths, computed (isolated molecules, 298.15 K, bond dissociation enthalpies in kJ/mol, ±2 kJ/mol)

C=CC(CC)OC(=O)CCC + Cl → CCCl + C=CCOC(=O)CCC; broken C-C in C=CC(CC)OC(=O)CCC 309.9, Cl-H in Cl 431.1; formed C-Cl in CCCl 354.2, C-H in C=CCOC(=O)CCC 347.6; ΔH 741.0 - 701.8 = 39.2 kJ/mol

CN(C=O)CC(C)(C)C + Cl → CN(C=O)CC(C)(C)Cl + C; broken C-C in CN(C=O)CC(C)(C)C 362.3, Cl-H in Cl 431.1; formed C-Cl in CN(C=O)CC(C)(C)Cl 356.1, C-H in C 438.0; ΔH 793.4 - 794.1 = -0.7 kJ/mol

CC(=O)Oc1cccc2cc([N+](=O)[O-])[nH]c12 + [H][H] → C + O=COc1cccc2cc([N+](=O)[O-])[nH]c12; broken C-C in CC(=O)Oc1cccc2cc([N+](=O)[O-])[nH]c12 392.4, H-H in [H][H] 435.4; formed C-H in C 438.0, C-H in O=COc1cccc2cc([N+](=O)[O-])[nH]c12 409.9; ΔH 827.8 - 847.9 = -20.1 kJ/mol